# Enthalpies of isomers (calculated, isolated molecules, 298.15 K)

## C8H13BO3S (±1 kJ/mol)

isomer,enthalpy above the lowest of these (kJ/mol)
C=C[C@@H](S/C=C\CC(C)=O)B(O)O,0.0
C=C[C@@H](S/C=C/CC(C)=O)B(O)O,11.7

## C6H9NO3 (±1.9 kJ/mol)

isomer,enthalpy above the lowest of these (kJ/mol)
C=C[C@@H](O)N/C=C\C(=O)O,0.0
C=C[C@@H](N/C=C\O)C(=O)O,61.8
NC(=O)CO/C=C\[C@@H]1CO1,127.1
C=CCCO/C=C/[N+](=O)[O-],377.4
O=[N+]([O-])CO/C=C\C1CC1,410.0

## C14H19BO3 (±3 kJ/mol)

isomer,enthalpy above the lowest of these (kJ/mol)
O=COB(O)c1cccc(CCC2CCCC2)c1,0.0
C=C[C@H](C[C@H](C=C)B(O)O)c1ccc(OC)cc1,170.1

## C7H11NOSi (±1.9 kJ/mol)

isomer,enthalpy above the lowest of these (kJ/mol)
N[SiH2]OCc1ccccc1,0.0
C[SiH2]OCc1ccncc1,94.3
C[Si](C)(C)CC(=C=O)C#N,181.3
OCC[SiH2]c1ccncc1,208.0
COCc1cccnc1[SiH3],278.4
[SiH3]COCc1ccncc1,285.0
[SiH3]c1cc(C2CCC2)on1,405.3
C=C[C@@H](C#N)OC/C=C/[SiH3],406.4

## C12H19F3 (±1 kJ/mol)

isomer,enthalpy above the lowest of these (kJ/mol)
FC(F)(F)C1CC[C@@H]2CCCC[C@H]2CC1,0.0
FC(F)(F)[C@@H]1CC[C@H]2CCCC[C@H]2CC1,3.2
FC(F)(F)[C@H]1CC[C@H]2CCCC[C@H]2CC1,13.7

## C7H9F3O2 (±0.9 kJ/mol)

isomer,enthalpy above the lowest of these (kJ/mol)
C[C@@H]1CC[C@@H](OC(F)(F)F)C1=O,0.0
C[C@@H]1CC[C@H](OC(F)(F)F)C1=O,3.7

## C9H15NO (±0.9 kJ/mol)

isomer,enthalpy above the lowest of these (kJ/mol)
COC#C[C@@H]1N[C@H]1C(C)(C)C,0.0
COC#C[C@@H]1N[C@@H]1C(C)(C)C,12.6

## C12H29N5O2Si (±1.3 kJ/mol)

isomer,enthalpy above the lowest of these (kJ/mol)
C[C@@H]1CNC[C@@H](O)[C@@H](C(N)=O)[C@@H]1[Si](C)(C)C[C@H](N)NN,0.0
C[C@@H]1CNC[C@H](O)[C@@H](C(N)=O)[C@H]1[Si](C)(C)C[C@@H](N)NN,11.4
C[C@@H]1CNC[C@@H](O)[C@@H](C(N)=O)[C@H]1[Si](C)(C)C[C@@H](N)NN,15.3
C[C@@H]1CNC[C@@H](O)[C@H](C(N)=O)[C@H]1[Si](C)(C)C[C@@H](N)NN,17.5